Calculated proton affinities of NC(=O)N1CCC(C(=O)O)CC1=O (gas phase, 298.15 K, ±2 kJ/mol):

ion formed,atom,proton affinity (kJ/mol)
NC(=O)N1CCC(C(=O)O)CC1=[OH+],O,904
NC(=[OH+])N1CCC(C(=O)O)CC1=O,O,891
NC(=O)N1CCC(C(O)=[OH+])CC1=O,O,803